Proton affinities (calculated, isolated molecules, 298.15 K, ±0.6 kcal/mol)

Nc1cccc(C=CCCc2ccccc2)c1:

ion formed                     atom  proton affinity (kcal/mol)
[NH3+]c1cccc(C=CCCc2ccccc2)c1  N     221.2

Nc1cccc(C=CCS)c1:

ion formed             atom  proton affinity (kcal/mol)
[NH3+]c1cccc(C=CCS)c1  N     211.0
Nc1cccc(C=CC[SH2+])c1  S     194.5